Conformers of C[C@H]1CCCC[C@@H]1C (calculated, gas phase, atoms numbered as in the SMILES, hydrogens last, from a machine-learned potential, ±0.004 eV)

conformer: shape | relative energy (eV)
1: C1 on C2 equatorial; C8 on C7 equatorial | 0.000
2: differs in other angles | 0.249